## Calculated heats of reaction (isolated molecules, 298.15 K, ±3 kJ/mol)

reaction                                                                                 type                                                 reaction enthalpy (kJ/mol)
CSc1c[nH]c([N+](=O)[O-])n1 + OO ⇌ CS(=O)c1c[nH]c([N+](=O)[O-])n1 + O                     oxidation of the sulfur atom with hydrogen peroxide  -207
CSc1c[nH]c([N+](=O)[O-])n1 + 3 [H][H] ⇌ CSc1c[nH]c(N)n1 + 2 O                            reduction of the nitro group with hydrogen           -484
CSc1c[nH]c([N+](=O)[O-])n1 + O[N+](=O)[O-] ⇌ CSc1nc([N+](=O)[O-])[nH]c1[N+](=O)[O-] + O  nitration of the aromatic ring with nitric acid      -109
CSc1c[nH]c([N+](=O)[O-])n1 + ClCl ⇌ CSc1nc([N+](=O)[O-])[nH]c1Cl + Cl                    chlorination of the aromatic ring                    -106
CSc1c[nH]c([N+](=O)[O-])n1 + ClCl ⇌ O=[N+]([O-])c1nc(SCCl)c[nH]1 + Cl                    chlorination of a saturated carbon                   -113